# Reaction enthalpies from bond strengths (calculated, isolated molecules, 298.15 K, bond dissociation enthalpies in kJ/mol, ±2 kJ/mol)

O=C(O)CCC(=O)F + chloromethane, CCl → fluoromethane, CF + O=C(O)CCC(=O)Cl: ΔH 43.8 kJ/mol
  broken: F-C in O=C(O)CCC(=O)F 511.0, C-Cl in chloromethane, CCl 349.7
  formed: F-C in fluoromethane, CF 461.5, C-Cl in O=C(O)CCC(=O)Cl 355.4